**Acidities, calculated (gas phase, 298.15 K, ±1.9 kJ/mol)**

Fc1cc(Cl)n[nH]1:

| ion formed | atom | deprotonation enthalpy (kJ/mol) |
| --- | --- | --- |
| Fc1cc(Cl)n[n-]1 | N | 1401 |

Sc1cc(Br)[nH]n1:

| ion formed | atom | deprotonation enthalpy (kJ/mol) |
| --- | --- | --- |
| Sc1cc(Br)[n-]n1 | N | 1408 |
| [S-]c1cc(Br)[nH]n1 | S | 1418 |

CC(=O)OCC=NO:

| ion formed | atom | deprotonation enthalpy (kJ/mol) |
| --- | --- | --- |
| CC(=O)OCC=N[O-] | O | 1483 |
| [CH2-]C(=O)OCC=NO | C | 1533 |

COC(=O)OCC(=O)O:

| ion formed | atom | deprotonation enthalpy (kJ/mol) |
| --- | --- | --- |
| COC(=O)OCC(=O)[O-] | O | 1404 |
| COC(=O)O[CH-]C(=O)O | C | 1520 |